## Bond strengths (calculated, isolated molecules, 298.15 K, some bonds left out, ±0.4 kcal/mol)

### COCCC[N+](=O)[O-]

| bond | radicals formed | bond dissociation enthalpy (kcal/mol) |
| --- | --- | --- |
| C-H | COC[CH]C[N+](=O)[O-] + [H] | 100.4 |
| C-H | COCC[CH][N+](=O)[O-] + [H] | 96.9 |
| C-H | [CH2]OCCC[N+](=O)[O-] + [H] | 96.8 |
| C-H | CO[CH]CC[N+](=O)[O-] + [H] | 95.2 |
| C-C | [CH2]COC + [CH2][N+](=O)[O-] | 92.3 |
| C-C | [CH2]OC + [CH2]C[N+](=O)[O-] | 88.8 |
| C-O | C[O] + [CH2]CC[N+](=O)[O-] | 87.0 |
| C-O | [CH3] + [O]CCC[N+](=O)[O-] | 84.5 |
| C-N | [CH2]CCOC + O=[N+][O-] | 63.0 |

### Sc1csc(S)n1

| bond | radicals formed | bond dissociation enthalpy (kcal/mol) |
| --- | --- | --- |
| C-S | [SH] + Sc1n[c]cs1 | 89.4 |
| S-H | [S]c1csc(S)n1 + [H] | 79.3 |
| S-H | [S]c1nc(S)cs1 + [H] | 77.8 |